# Calculated conformers (gas phase, atoms numbered as in the SMILES, hydrogens last, ±0.1 kcal/mol)

## CS(=O)(=O)[C@@H]1C[C@H](C(=O)O)OC1=O

conformer  shape                                                     ΔE (kcal/mol)
1          C1-S2-C5-C6 177°; C6-C7-C8-O9 49°; C7-C8-O10-H21 179°     0.00
2          C1-S2-C5-C6 179°; C6-C7-C8-O9 89°; C7-C8-O10-H21 176°     1.38
3          C1-S2-C5-C6 178°; C6-C7-C8-O9 -105°; C7-C8-O10-H21 -177°  1.59
4          C1-S2-C5-C6 180°; C6-C7-C8-O9 68°; C7-C8-O10-H21 -3°      1.82
5          C1-S2-C5-C6 82°; C6-C7-C8-O9 97°; C7-C8-O10-H21 178°      3.86

## CS(=O)(=O)[C@@H]1C[C@@H](C2CC2)C(=O)O1

conformer  shape                               ΔE (kcal/mol)
1          C1-S2-C5-C6 171°; C6-C7-C8-C9 -86°  0.00
2          C1-S2-C5-C6 171°; C6-C7-C8-C9 39°   0.74
3          C1-S2-C5-C6 171°; C6-C7-C8-C9 85°   1.86
4          C1-S2-C5-C6 171°; C6-C7-C8-C9 -93°  2.26
5          C1-S2-C5-C6 171°; C6-C7-C8-C9 -44°  2.54

## CS(=O)(=O)[C@@H]1C[C@H](C2CC2)C(=O)O1

conformer  shape                              ΔE (kcal/mol)
1          C1-S2-C5-C6 172°; C6-C7-C8-C9 90°  0.00
2          C1-S2-C5-C6 171°; C6-C7-C8-C9 32°  0.93
3          C1-S2-C5-C6 170°; C6-C7-C8-C9 88°  1.00
4          C1-S2-C5-C6 72°; C6-C7-C8-C9 157°  3.06
5          C1-S2-C5-C6 74°; C6-C7-C8-C9 34°   3.48